## Conformers, calculated (isolated molecules, atoms numbered as in the SMILES, hydrogens last, from a machine-learned potential, ±0.1 kcal/mol)

### C[Si](C)(C)[C@H](Cl)CCc1ccc(F)cc1

conformer: shape | relative energy (kcal/mol)
- 1: C1-Si2-C5-Cl6 -177°; Si2-C5-C7-C8 -176°; C5-C7-C8-C9 59°; C7-C8-C9-C10 -99° | 0.00
- 2: C1-Si2-C5-Cl6 65°; Si2-C5-C7-C8 -175°; C5-C7-C8-C9 -179°; C7-C8-C9-C10 -92° | 1.13
- 3: C1-Si2-C5-Cl6 -57°; Si2-C5-C7-C8 -174°; C5-C7-C8-C9 180°; C7-C8-C9-C10 90° | 1.13
- 4: C1-Si2-C5-Cl6 48°; Si2-C5-C7-C8 58°; C5-C7-C8-C9 178°; C7-C8-C9-C10 -84° | 2.06

### CC(C)c1cccc2c(C(N)=O)ncnc12

- 1: C1-C2-C4-C5 100°; C8-C9-C10-N11 -172°; C9-C10-N11-H27 -6° | 0.00
- 2: C1-C2-C4-C5 -116°; C8-C9-C10-N11 -180°; C9-C10-N11-H27 0° | 1.00

### CC(C)c1csc(CO)n1

- 1: C1-C2-C4-C5 117°; S6-C7-C8-O9 172°; C7-C8-O9-H21 9°; hydrogen bond O9-H···N10 2.08 Å | 0.00
- 2: C1-C2-C4-C5 -118°; S6-C7-C8-O9 -170°; C7-C8-O9-H21 -13°; hydrogen bond O9-H···N10 2.09 Å | 0.03
- 3: C1-C2-C4-C5 -120°; S6-C7-C8-O9 -17°; C7-C8-O9-H21 167° | 1.65
- 4: C1-C2-C4-C5 -117°; S6-C7-C8-O9 -78°; C7-C8-O9-H21 61° | 2.46
- 5: C1-C2-C4-C5 64°; S6-C7-C8-O9 -86°; C7-C8-O9-H21 58° | 3.91

### CN(C)c1ccc(Cl)c(CNC(=O)n2cncn2)c1

- 1: C1-N2-C4-C5 163°; C7-C9-C10-N11 -76°; C9-C10-N11-C12 -84°; C10-N11-C12-O13 -8°; N11-C12-N14-C15 178° | 0.00
- 2: C1-N2-C4-C5 -167°; C7-C9-C10-N11 -77°; C9-C10-N11-C12 -84°; C10-N11-C12-O13 -8°; N11-C12-N14-C15 178° | 0.09
- 3: C1-N2-C4-C5 -16°; C7-C9-C10-N11 -173°; C9-C10-N11-C12 -97°; C10-N11-C12-O13 -6°; N11-C12-N14-C15 177° | 1.29